# Reaction thermochemistry, computed (gas phase, 298.15 K, from a machine-learned potential, ±0.04 eV)

| reaction | reaction enthalpy (eV) | ΔG (eV) |
| --- | --- | --- |
| c1cc(C2CC2)ccc1C1CC1 + chlorine, ClCl = ClC1CC1c1ccc(C2CC2)cc1 + hydrogen chloride, Cl | -1.203 | -1.202 |
| c1cc(C2CC2)ccc1C1CC1 + hydrogen, [H][H] = CC(C)c1ccc(C2CC2)cc1 | -1.588 | -1.263 |
| c1ccc(Oc2ccc(C3CC3)cc2)cc1 + chlorine, ClCl = Clc1cc(Oc2ccccc2)ccc1C1CC1 + hydrogen chloride, Cl | -1.259 | -1.233 |
| c1ccc(Oc2ccc(C3CC3)cc2)cc1 + nitric acid, O[N+](=O)[O-] = O=[N+]([O-])c1cc(C2CC2)ccc1Oc1ccccc1 + water, O | -1.116 | -1.045 |